# Conformers (computed, isolated molecules, atoms numbered as in the SMILES, hydrogens last, machine-learned potential, ±0.1 kcal/mol)

## CO[C@@H](O)CC(N)=O

conformer: shape | energy above the lowest (kcal/mol)
1: C1-O2-C3-O4 61°; O2-C3-O4-H13 79°; O2-C3-C5-C6 -62°; C3-C5-C6-N7 128°; C5-C6-N7-H16 -173°; hydrogen bond O4-H···O8 1.91 Å | 0.00
2: C1-O2-C3-O4 66°; O2-C3-O4-H13 68°; O2-C3-C5-C6 70°; C3-C5-C6-N7 -48°; C5-C6-N7-H16 180°; hydrogen bond N7-H···O2 2.07 Å | 2.64
3: C1-O2-C3-O4 68°; O2-C3-O4-H13 57°; O2-C3-C5-C6 171°; C3-C5-C6-N7 31°; C5-C6-N7-H16 177°; hydrogen bond N7-H···O4 2.06 Å | 2.96
4: C1-O2-C3-O4 -68°; O2-C3-O4-H13 -58°; O2-C3-C5-C6 163°; C3-C5-C6-N7 54°; C5-C6-N7-H16 -177°; hydrogen bond N7-H···O4 2.09 Å | 4.05

## CO[C@@H](O)CCCl

1: C1-O2-C3-O4 64°; O2-C3-O4-H12 73°; O2-C3-C5-C6 -49°; C3-C5-C6-Cl7 -69° | 0.00
2: C1-O2-C3-O4 66°; O2-C3-O4-H12 66°; O2-C3-C5-C6 59°; C3-C5-C6-Cl7 176° | 0.69
3: C1-O2-C3-O4 70°; O2-C3-O4-H12 -85°; O2-C3-C5-C6 57°; C3-C5-C6-Cl7 65° | 1.32
4: C1-O2-C3-O4 68°; O2-C3-O4-H12 -91°; O2-C3-C5-C6 -180°; C3-C5-C6-Cl7 -64° | 1.33
5: C1-O2-C3-O4 67°; O2-C3-O4-H12 60°; O2-C3-C5-C6 -56°; C3-C5-C6-Cl7 -179° | 1.76